Calculated effects of one substituent (isolated molecules, 298.15 K, from a machine-learned potential, ±0.6 kcal/mol):

**Bond dissociation enthalpy**

substituent: molecule; product; bond dissociation enthalpy (kcal/mol)
H: NC1CCNCC1; NC1[CH]CNCC1 + [H]; 100.2
bromo: NC1CCN(Br)CC1; NC1[CH]CN(Br)CC1 + [H]; 100.9
methyl: CN1CCC(N)CC1; CN1C[CH]C(N)CC1 + [H]; 100.9
ethynyl: C#CN1CCC(N)CC1; C#CN1C[CH]C(N)CC1 + [H]; 100.9
carboxy: NC1CCN(C(=O)O)CC1; NC1[CH]CN(C(=O)O)CC1 + [H]; 101.0
mercapto: NC1CCN(S)CC1; NC1[CH]CN(S)CC1 + [H]; 101.0
methoxycarbonyl: COC(=O)N1CCC(N)CC1; COC(=O)N1C[CH]C(N)CC1 + [H]; 101.2
tert-butyl: CC(C)(C)N1CCC(N)CC1; CC(C)(C)N1C[CH]C(N)CC1 + [H]; 101.4

**Hydrogenation of the C=O bond with [H][H]**

substituent: molecule; product; reaction enthalpy (kcal/mol)
bromo: O=C(CBr)CC(O)S; OC(S)CC(O)CBr; -18.1
methoxy: COCC(=O)CC(O)S; COCC(O)CC(O)S; -16.6
4-pyridyl: O=C(Cc1ccncc1)CC(O)S; OC(S)CC(O)Cc1ccncc1; -16.2
hydroxy: O=C(CO)CC(O)S; OCC(O)CC(O)S; -15.0
H: CC(=O)CC(O)S; CC(O)CC(O)S; -14.3
methoxymethyl: COCCC(=O)CC(O)S; COCCC(O)CC(O)S; -12.7